Conformers, computed (isolated molecules, atoms numbered as in the SMILES, hydrogens last, machine-learned potential, ±0.4 kJ/mol)

**C=C[C@H]1C[C@H](O)C[C@@H](Cc2cnncc2OCC)[C@@H]1NC(C)C**

conformer,shape,relative energy (kJ/mol)
1,C1-C2-C3-C4 117°; C4-C5-O6-H31 60°; C7-C8-C9-C10 -62°; C8-C9-C10-C11 -79°; C14-C15-O16-C17 -4°; C2 on C3 equatorial; O6 on C5 axial; C9 on C8 equatorial; N20 on C19 equatorial,0.0
2,C1-C2-C3-C4 -6°; C4-C5-O6-H31 -177°; C7-C8-C9-C10 -66°; C8-C9-C10-C11 -80°; C14-C15-O16-C17 -3°; C2 on C3 equatorial; O6 on C5 axial; C9 on C8 equatorial; N20 on C19 equatorial,1.3
3,C1-C2-C3-C4 116°; C4-C5-O6-H31 -177°; C7-C8-C9-C10 -167°; C8-C9-C10-C11 -131°; C14-C15-O16-C17 1°; C2 on C3 equatorial; O6 on C5 axial; C9 on C8 equatorial; N20 on C19 equatorial,6.0
4,C1-C2-C3-C4 -104°; C4-C5-O6-H31 65°; C7-C8-C9-C10 -64°; C8-C9-C10-C11 -79°; C14-C15-O16-C17 -5°; C2 on C3 equatorial; O6 on C5 axial; C9 on C8 equatorial; N20 on C19 equatorial,14.9
5,C1-C2-C3-C4 -30°; C4-C5-O6-H31 179°; C7-C8-C9-C10 67°; C8-C9-C10-C11 93°; C14-C15-O16-C17 2°; C2 on C3 equatorial; O6 on C5 axial; C9 on C8 equatorial; N20 on C19 equatorial,15.0

**C=C[C@H]1C[C@@H](O)C[C@H](Cc2cnncc2OCC)[C@H]1NC(C)C**

conformer,shape,relative energy (kJ/mol)
1,C1-C2-C3-C4 -7°; C4-C5-O6-H31 -57°; C7-C8-C9-C10 75°; C8-C9-C10-C11 -104°; C14-C15-O16-C17 7°; C2 on C3 equatorial; O6 on C5 equatorial; C9 on C8 axial; N20 on C19 axial,0.0
2,C1-C2-C3-C4 129°; C4-C5-O6-H31 -180°; C7-C8-C9-C10 63°; C8-C9-C10-C11 79°; C14-C15-O16-C17 7°; C2 on C3 axial; O6 on C5 axial; C9 on C8 equatorial; N20 on C19 equatorial,0.5
3,C1-C2-C3-C4 -4°; C4-C5-O6-H31 175°; C7-C8-C9-C10 67°; C8-C9-C10-C11 -106°; C14-C15-O16-C17 -2°; C2 on C3 equatorial; O6 on C5 equatorial; C9 on C8 axial; N20 on C19 axial,7.7
4,C1-C2-C3-C4 121°; C4-C5-O6-H31 -58°; C7-C8-C9-C10 74°; C8-C9-C10-C11 -120°; C14-C15-O16-C17 -114°; C2 on C3 axial; O6 on C5 axial; C9 on C8 equatorial; N20 on C19 equatorial,8.4
5,C1-C2-C3-C4 125°; C4-C5-O6-H31 -52°; C7-C8-C9-C10 -70°; C8-C9-C10-C11 -94°; C14-C15-O16-C17 9°; C2 on C3 equatorial; O6 on C5 equatorial; C9 on C8 axial; N20 on C19 axial,9.5

**C=C[C@H]1C[C@H](O)CC[C@H](F)C1**

conformer,shape,relative energy (kJ/mol)
1,C1-C2-C3-C4 10°; C4-C5-O6-H19 178°,0.0
2,C1-C2-C3-C4 -122°; C4-C5-O6-H19 172°,0.6
3,C1-C2-C3-C4 111°; C4-C5-O6-H19 63°,1.0
4,C1-C2-C3-C4 -135°; C4-C5-O6-H19 -177°,1.4
5,C1-C2-C3-C4 -7°; C4-C5-O6-H19 -173°,1.8